Relaxed molecules: calculated positions (Å); atoms in the order of the SMILES, hydrogens last

N#Cc1ccc(C(=O)CCF)cc1:

N1: at (4.01, 3.77, 0.24)
C2: at (3.22, 2.92, 0.20)
C3: at (2.25, 1.87, 0.16)
C4: at (2.64, 0.54, 0.36)
C5: at (1.69, -0.46, 0.31)
C6: at (0.35, -0.16, 0.07)
C7: at (-0.63, -1.29, 0.03)
O8: at (-0.26, -2.44, 0.20)
C9: at (-2.08, -0.98, -0.22)
C10: at (-2.92, -2.24, -0.23)
F11: at (-4.24, -1.88, -0.46)
C12: at (-0.03, 1.16, -0.12)
C13: at (0.91, 2.18, -0.08)
H14: at (3.68, 0.32, 0.54)
H15: at (1.97, -1.50, 0.46)
H16: at (-2.18, -0.46, -1.18)
H17: at (-2.45, -0.30, 0.55)
H18: at (-2.87, -2.76, 0.72)
H19: at (-2.61, -2.92, -1.02)
H20: at (-1.07, 1.41, -0.30)
H21: at (0.62, 3.21, -0.23)

Bonds of each atom but hydrogen, with their lengths:
N1: C2 1.16
C2: N1 1.16, C3 1.43
C3: C2 1.43, C4 1.40, C13 1.40
C4: C3 1.40, C5 1.38, H14 1.08
C5: C4 1.38, C6 1.39, H15 1.09
C6: C5 1.39, C7 1.50, C12 1.39
C7: C6 1.50, O8 1.22, C9 1.50
O8: C7 1.22
C9: C7 1.50, C10 1.51, H16 1.10, H17 1.09
C10: C9 1.51, F11 1.39, H18 1.08, H19 1.09
F11: C10 1.39
C12: C6 1.39, C13 1.39, H20 1.08
C13: C3 1.40, C12 1.39, H21 1.08

Double bond: C7=O8
Triple bond: N1#C2
Aromatic bonds: C3:C4, C3:C13, C4:C5, C5:C6, C6:C12, C12:C13

C=C[C@H](OC/C=C\CF)c1ccncc1:

C1: at (-2.67, 1.04, 0.41)
C2: at (-1.82, 0.15, 0.92)
C3: at (-0.42, -0.09, 0.42)
O4: at (-0.17, 0.79, -0.66)
C5: at (1.19, 0.82, -1.05)
C6: at (2.08, 1.48, -0.02)
C7: at (1.77, 2.62, 0.60)
C8: at (0.53, 3.41, 0.37)
F9: at (0.81, 4.75, 0.60)
C10: at (-0.27, -1.54, 0.01)
C11: at (-0.78, -1.99, -1.20)
C12: at (-0.65, -3.34, -1.53)
N13: at (-0.05, -4.24, -0.74)
C14: at (0.44, -3.79, 0.42)
C15: at (0.36, -2.46, 0.83)
H16: at (-2.39, 1.66, -0.42)
H17: at (-3.66, 1.15, 0.82)
H18: at (-2.11, -0.48, 1.76)
H19: at (0.28, 0.11, 1.23)
H20: at (1.55, -0.18, -1.27)
H21: at (1.21, 1.39, -1.98)
H22: at (3.01, 0.98, 0.23)
H23: at (2.45, 3.03, 1.34)
H24: at (-0.27, 3.12, 1.06)
H25: at (0.16, 3.31, -0.65)
H26: at (-1.28, -1.31, -1.88)
H27: at (-1.03, -3.72, -2.46)
H28: at (0.92, -4.53, 1.05)
H29: at (0.79, -2.16, 1.78)

Bonds of each atom but hydrogen, with their lengths:
C1: C2 1.33, H16 1.07, H17 1.08
C2: C1 1.33, C3 1.51, H18 1.09
C3: C2 1.51, O4 1.42, C10 1.51, H19 1.09
O4: C3 1.42, C5 1.42
C5: O4 1.42, C6 1.51, H20 1.09, H21 1.09
C6: C5 1.51, C7 1.33, H22 1.09
C7: C6 1.33, C8 1.49, H23 1.09
C8: C7 1.49, F9 1.39, H24 1.10, H25 1.09
F9: C8 1.39
C10: C3 1.51, C11 1.39, C15 1.38
C11: C10 1.39, C12 1.40, H26 1.08
C12: C11 1.40, N13 1.34, H27 1.07
N13: C12 1.34, C14 1.34
C14: N13 1.34, C15 1.39, H28 1.08
C15: C10 1.38, C14 1.39, H29 1.09

Double bonds: C1=C2, C6=C7
Aromatic bonds: C10:C11, C10:C15, C11:C12, C12:N13, N13:C14, C14:C15